# Computed geometry (gas phase, Å, at the energy minimum)

## Br[C@@H]1CCc2nncc(/N=N/c3cnccn3)c2C1, C12H11BrN6

30
C12H11BrN6
C -0.283 0.871 1.101
H 0.300 -1.181 1.231
C 0.153 -1.029 -3.088
C -0.023 -2.353 -2.677
C 0.972 -1.732 -5.064
C -0.740 1.954 1.870
N -0.198 -0.177 -1.060
H 1.606 -0.037 1.439
H -0.241 3.064 3.603
C -1.381 1.977 -0.711
H 1.370 -1.493 -6.041
H 0.586 1.006 4.910
H 1.579 1.455 3.528
C 0.595 1.078 3.824
C -0.491 2.035 3.350
N -0.210 0.089 -2.284
H 1.189 -0.991 3.597
C -0.616 0.906 -0.241
N -1.777 2.973 0.068
N 0.313 -3.372 -3.463
Br -1.263 -1.101 3.704
C 0.455 -0.297 3.200
C 0.558 -0.229 1.689
N -1.446 2.962 1.359
C 0.823 -3.052 -4.655
H -1.429 1.805 3.857
H -1.686 2.025 -1.746
N 0.627 -0.707 -4.286
H 1.110 -3.869 -5.302
H -0.452 -2.579 -1.712

Rotational constants (GHz): 0.529, 0.150, 0.125

## Br[C@@H]1CCc2nnccc2C1, C8H9BrN2

20
C8H9BrN2
C 0.598 -0.073 -0.601
C 1.779 -0.047 -1.314
C -0.730 -0.300 -1.272
C -1.907 0.117 -0.413
C -0.499 0.140 1.681
H 3.919 0.158 -1.111
H -1.696 -1.488 0.935
H 1.788 -0.157 -2.391
C -1.753 -0.398 1.007
Br -2.064 2.073 -0.415
H -2.841 -0.215 -0.855
H -2.636 -0.156 1.596
N 1.882 0.252 1.406
H -0.655 1.179 1.976
H -0.754 0.209 -2.235
C 2.963 0.128 -0.610
C 0.709 0.092 0.786
H -0.279 -0.415 2.591
N 3.014 0.268 0.713
H -0.839 -1.371 -1.474

Rotational constants (GHz): 1.652, 0.514, 0.485